Vibrations, computed (gas phase, harmonic)

C=COC/C=C/C, C6H10O:

Vibrational wavenumbers, cm⁻¹: 70, 81, 135, 206, 239, 263, 304, 400, 506, 619, 713, 779, 829, 916, 973, 990, 994, 1016, 1022, 1071, 1116, 1179, 1243, 1259, 1320, 1338, 1353, 1414, 1420, 1450, 1490, 1501, 1515, 1678, 1736, 3006, 3036, 3055, 3098, 3122, 3142, 3159, 3182, 3206, 3276
Zero-point energy: 385 kJ/mol
Entropy at 298.15 K (vibrations below 60 cm^-1 counted as 60): 372.4 J/(mol K)
Rotational constants (GHz): 11.933, 0.973, 0.935

C=COC/C=C\C, C6H10O:

Vibrational wavenumbers, cm⁻¹: 39, 75, 125, 182, 244, 298, 326, 458, 571, 609, 707, 722, 828, 914, 974, 991, 1000, 1005, 1027, 1057, 1068, 1167, 1243, 1262, 1292, 1348, 1382, 1422, 1447, 1458, 1492, 1500, 1519, 1678, 1727, 3009, 3040, 3076, 3097, 3136, 3152, 3175, 3182, 3206, 3276
Zero-point energy: 386 kJ/mol
Entropy at 298.15 K (vibrations below 60 cm^-1 counted as 60): 374.3 J/(mol K)
Rotational constants (GHz): 6.731, 1.193, 1.083

C[P@](CCl)c1nnnn1B(O)O/C=N/O, C4H8BClN5O3P:

Vibrational wavenumbers, cm⁻¹: 31, 36, 47, 75, 80, 85, 133, 154, 162, 179, 192, 229, 248, 301, 309, 334, 345, 374, 382, 452, 490, 594, 628, 650, 655, 712, 721, 732, 742, 774, 800, 916, 929, 929, 990, 1006, 1048, 1066, 1100, 1132, 1177, 1223, 1248, 1298, 1324, 1328, 1339, 1430, 1435, 1444, 1462, 1467, 1479, 1515, 1718, 3050, 3086, 3136, 3157, 3173, 3185, 3800, 3850
Zero-point energy: 407 kJ/mol
Entropy at 298.15 K (vibrations below 60 cm^-1 counted as 60): 544.1 J/(mol K)
Rotational constants (GHz): 0.699, 0.298, 0.222

C[P@](CCl)c1nnnn1B(O)O/C=N\O, C4H8BClN5O3P:

Vibrational wavenumbers, cm⁻¹: 26, 35, 52, 68, 79, 99, 146, 155, 167, 195, 209, 219, 256, 270, 292, 337, 379, 413, 454, 504, 568, 630, 650, 658, 666, 713, 722, 733, 768, 804, 818, 878, 918, 927, 946, 989, 1039, 1060, 1092, 1128, 1167, 1193, 1249, 1325, 1332, 1341, 1348, 1404, 1436, 1447, 1462, 1464, 1471, 1510, 1734, 3047, 3087, 3139, 3157, 3182, 3240, 3798, 3839
Zero-point energy: 409 kJ/mol
Entropy at 298.15 K (vibrations below 60 cm^-1 counted as 60): 536.5 J/(mol K)
Rotational constants (GHz): 0.570, 0.425, 0.303

[C-]#[N+]C[SiH3], C2H5NSi:

Vibrational wavenumbers, cm⁻¹: 139, 141, 272, 359, 507, 587, 756, 853, 938, 959, 960, 979, 1253, 1266, 1472, 2186, 2266, 2281, 2288, 3064, 3116
Zero-point energy: 159 kJ/mol
Entropy at 298.15 K (vibrations below 60 cm^-1 counted as 60): 310.1 J/(mol K)
Rotational constants (GHz): 18.794, 3.227, 2.896

C#C[C@@H]1CC[C@H](C2CC2)CC1, C11H16:

Vibrational wavenumbers, cm⁻¹: 63, 73, 147, 148, 163, 254, 262, 332, 364, 417, 439, 449, 486, 557, 641, 643, 658, 775, 799, 808, 830, 832, 881, 906, 944, 952, 961, 980, 1022, 1048, 1055, 1072, 1094, 1112, 1113, 1137, 1170, 1188, 1200, 1213, 1224, 1255, 1297, 1303, 1323, 1333, 1358, 1371, 1384, 1386, 1402, 1438, 1473, 1483, 1489, 1494, 1503, 1519, 2165, 2977, 3024, 3026, 3028, 3029, 3049, 3075, 3078, 3087, 3089, 3138, 3141, 3145, 3224, 3237, 3463
Zero-point energy: 635 kJ/mol
Entropy at 298.15 K (vibrations below 60 cm^-1 counted as 60): 422.3 J/(mol K)
Rotational constants (GHz): 2.273, 0.626, 0.611